**Calculated conformers (isolated molecules, atoms numbered as in the SMILES, hydrogens last, machine-learned potential, ±0.4 kJ/mol)**

CC(=O)O[C@@H]1CCC[C@@H](C2CC2)O1

| conformer | shape | ΔE (kJ/mol) |
| --- | --- | --- |
| 1 | C1-C2-O4-C5 -177°; C2-O4-C5-C6 -84°; C8-C9-C10-C11 -157°; O4 on C5 axial; C10 on C9 equatorial | 0.00 |
| 2 | C1-C2-O4-C5 -175°; C2-O4-C5-C6 -156°; C8-C9-C10-C11 84°; O4 on C5 axial; C10 on C9 equatorial | 0.62 |
| 3 | C1-C2-O4-C5 13°; C2-O4-C5-C6 -169°; C8-C9-C10-C11 -157°; O4 on C5 axial; C10 on C9 equatorial | 14.60 |
| 4 | C1-C2-O4-C5 -178°; C2-O4-C5-C6 -86°; C8-C9-C10-C11 -94°; O4 on C5 equatorial; C10 on C9 axial | 15.18 |
| 5 | C1-C2-O4-C5 11°; C2-O4-C5-C6 -168°; C8-C9-C10-C11 83°; O4 on C5 axial; C10 on C9 equatorial | 18.21 |

CC(=O)O[C@@H]1CCC[C@@H](Cl)O1

| conformer | shape | ΔE (kJ/mol) |
| --- | --- | --- |
| 1 | C1-C2-O4-C5 -175°; C2-O4-C5-C6 -156°; O4 on C5 equatorial; Cl10 on C9 axial | 0.00 |
| 2 | C1-C2-O4-C5 -178°; C2-O4-C5-C6 -87°; O4 on C5 equatorial; Cl10 on C9 axial | 2.10 |
| 3 | C1-C2-O4-C5 -177°; C2-O4-C5-C6 -85°; O4 on C5 axial; Cl10 on C9 equatorial | 6.48 |
| 4 | C1-C2-O4-C5 177°; C2-O4-C5-C6 62°; O4 on C5 equatorial; Cl10 on C9 axial | 11.36 |
| 5 | C1-C2-O4-C5 -177°; C2-O4-C5-C6 -86° | 12.61 |

CC(=O)O[C@@H]1CCC[C@H](Cl)O1

| conformer | shape | ΔE (kJ/mol) |
| --- | --- | --- |
| 1 | C1-C2-O4-C5 -175°; C2-O4-C5-C6 -158°; O4 on C5 equatorial; Cl10 on C9 equatorial | 0.00 |
| 2 | C1-C2-O4-C5 -171°; C2-O4-C5-C6 -160° | 2.61 |
| 3 | C1-C2-O4-C5 -178°; C2-O4-C5-C6 -86°; O4 on C5 equatorial; Cl10 on C9 equatorial | 4.00 |
| 4 | C1-C2-O4-C5 -177°; C2-O4-C5-C6 -85° | 8.74 |
| 5 | C1-C2-O4-C5 -178°; C2-O4-C5-C6 -84° | 10.62 |

CC(=O)O[C@@H]1CCC[C@@H](N)O1

| conformer | shape | ΔE (kJ/mol) |
| --- | --- | --- |
| 1 | C1-C2-O4-C5 -178°; C2-O4-C5-C6 -84°; C8-C9-N10-H23 61°; O4 on C5 axial; N10 on C9 equatorial | 0.00 |
| 2 | C1-C2-O4-C5 -177°; C2-O4-C5-C6 -82°; C8-C9-N10-H23 60° | 15.90 |
| 3 | C1-C2-O4-C5 -177°; C2-O4-C5-C6 -86°; C8-C9-N10-H23 -58°; O4 on C5 axial; N10 on C9 equatorial | 16.34 |
| 4 | C1-C2-O4-C5 -176°; C2-O4-C5-C6 -86°; C8-C9-N10-H23 -78°; O4 on C5 axial; N10 on C9 equatorial | 18.26 |
| 5 | C1-C2-O4-C5 -178°; C2-O4-C5-C6 -86°; C8-C9-N10-H23 -53°; O4 on C5 equatorial; N10 on C9 axial | 19.94 |

CC(=O)O[C@@H]1CCC[C@H](N)O1

| conformer | shape | ΔE (kJ/mol) |
| --- | --- | --- |
| 1 | C1-C2-O4-C5 -176°; C2-O4-C5-C6 -159°; C8-C9-N10-H23 -61°; O4 on C5 equatorial; N10 on C9 equatorial | 0.00 |
| 2 | C1-C2-O4-C5 -179°; C2-O4-C5-C6 -85°; C8-C9-N10-H23 -60°; O4 on C5 equatorial; N10 on C9 equatorial | 4.00 |
| 3 | C1-C2-O4-C5 -179°; C2-O4-C5-C6 -84°; C8-C9-N10-H23 -64°; O4 on C5 axial; N10 on C9 axial | 5.97 |
| 4 | C1-C2-O4-C5 -175°; C2-O4-C5-C6 -161°; C8-C9-N10-H23 177°; O4 on C5 equatorial; N10 on C9 equatorial | 15.28 |
| 5 | C1-C2-O4-C5 -177°; C2-O4-C5-C6 -84°; C8-C9-N10-H23 -179° | 16.17 |

CC(=O)O[C@@H]1CCC[C@H](O)O1

| conformer | shape | ΔE (kJ/mol) |
| --- | --- | --- |
| 1 | C1-C2-O4-C5 -178°; C2-O4-C5-C6 -84°; C8-C9-O10-H23 -166°; O4 on C5 axial; O10 on C9 axial | 0.00 |
| 2 | C1-C2-O4-C5 -176°; C2-O4-C5-C6 -160°; C8-C9-O10-H23 -176°; O4 on C5 equatorial; O10 on C9 equatorial | 1.18 |